Calculated positions (nm), relaxed molecules. Atoms in the order of the SMILES, hydrogens last

**COC(COC(F)(F)F)(OC)c1ccc(Cl)cc1**

atom x y z
C1 -0.0542 -0.2365 0.1974
O2 -0.0137 -0.1032 0.1689
C3 -0.0027 -0.0706 0.0325
C4 -0.1386 -0.0908 -0.0343
O5 -0.1294 -0.0464 -0.1699
C6 -0.2442 -0.0505 -0.2381
F7 -0.2971 -0.1735 -0.2427
F8 -0.2206 -0.0107 -0.3617
F9 -0.3381 0.0290 -0.1855
O10 0.0850 -0.1562 -0.0352
C11 0.2169 -0.1598 0.0178
C12 0.0412 0.0746 0.0257
C13 0.0210 0.1611 0.1328
C14 0.0585 0.2948 0.1237
C15 0.1163 0.3411 0.0064
Cl16 0.1640 0.5071 -0.0053
C17 0.1370 0.2563 -0.1017
C18 0.0989 0.1232 -0.0915
H19 -0.0250 -0.2555 0.3003
H20 -0.0047 -0.3078 0.1317
H21 -0.1623 -0.2481 0.1889
H22 -0.1646 -0.1965 -0.0333
H23 -0.2131 -0.0322 0.0194
H24 0.2736 -0.2251 -0.0478
H25 0.2620 -0.0606 0.0187
H26 0.2174 -0.1998 0.1191
H27 -0.0232 0.1239 0.2240
H28 0.0434 0.3622 0.2066
H29 0.1820 0.2944 -0.1922
H30 0.1141 0.0563 -0.1750

Bonds of each atom but hydrogen, with their lengths:
C1: O2 0.1422, H19 0.1086, H20 0.1089, H21 0.1091
O2: C1 0.1422, C3 0.1407
C3: O2 0.1407, C4 0.1528, O10 0.1400, C12 0.1518
C4: C3 0.1528, O5 0.1430, H22 0.1089, H23 0.1089
O5: C4 0.1430, C6 0.1336
C6: O5 0.1336, F7 0.1340, F8 0.1320, F9 0.1338
F7: C6 0.1340
F8: C6 0.1320
F9: C6 0.1338
O10: C3 0.1400, C11 0.1422
C11: O10 0.1422, H24 0.1085, H25 0.1090, H26 0.1089
C12: C3 0.1518, C13 0.1391, C18 0.1394
C13: C12 0.1391, C14 0.1392, H27 0.1080
C14: C13 0.1392, C15 0.1387, H28 0.1079
C15: C14 0.1387, Cl16 0.1731, C17 0.1389
Cl16: C15 0.1731
C17: C15 0.1389, C18 0.1388, H29 0.1080
C18: C12 0.1394, C17 0.1388, H30 0.1081

Angles: C1–O2–C3 116°, O2–C3–C4 109°, O2–C3–O10 112°, O2–C3–C12 107°, C4–C3–O10 105°, C4–C3–C12 111°, O10–C3–C12 112°, C3–C4–O5 108°, C4–O5–C6 115°, O5–C6–F7 113°, O5–C6–F8 108°, O5–C6–F9 113°, F7–C6–F8 108°, F7–C6–F9 106°, F8–C6–F9 108°, C3–O10–C11 115°, C3–C12–C13 121°, C3–C12–C18 119°, C13–C12–C18 119°, C12–C13–C14 121°, C13–C14–C15 119°, C14–C15–Cl16 119°, C14–C15–C17 121°, Cl16–C15–C17 119°, C15–C17–C18 119°, C12–C18–C17 121°

**Nc1ccc([C@H]2C=CCC[C@H]2O)cc1**

atom x y z
N1 -0.0581 -0.1586 0.4215
C2 -0.0263 -0.0911 0.3035
C3 -0.0497 0.0460 0.2913
C4 -0.0228 0.1115 0.1719
C5 0.0274 0.0435 0.0607
C6 0.0516 0.1177 -0.0692
C7 0.1677 0.0612 -0.1465
C8 0.1547 -0.0084 -0.2597
C9 0.0225 -0.0394 -0.3236
C10 -0.0942 -0.0111 -0.2294
C11 -0.0737 0.1217 -0.1588
O12 -0.1889 0.1633 -0.0877
C13 0.0506 -0.0934 0.0741
C14 0.0243 -0.1600 0.1932
H15 -0.0553 -0.1010 0.5040
H16 -0.0067 -0.2441 0.4352
H17 -0.0888 0.1013 0.3757
H18 -0.0410 0.2180 0.1648
H19 0.0750 0.2212 -0.0427
H20 0.2665 0.0782 -0.1053
H21 0.2439 -0.0443 -0.3097
H22 0.0209 -0.1436 -0.3561
H23 0.0120 0.0205 -0.4146
H24 -0.1023 -0.0903 -0.1545
H25 -0.1885 -0.0081 -0.2840
H26 -0.0575 0.1991 -0.2341
H27 -0.1984 0.1055 -0.0115
H28 0.0914 -0.1489 -0.0093
H29 0.0434 -0.2663 0.2008

Bonds of each atom but hydrogen, with their lengths:
N1: C2 0.1396, H15 0.1007, H16 0.1007
C2: N1 0.1396, C3 0.1396, C14 0.1395
C3: C2 0.1396, C4 0.1388, H17 0.1082
C4: C3 0.1388, C5 0.1397, H18 0.1083
C5: C4 0.1397, C6 0.1515, C13 0.1395
C6: C5 0.1515, C7 0.1505, C11 0.1541, H19 0.1094
C7: C6 0.1505, C8 0.1335, H20 0.1084
C8: C7 0.1335, C9 0.1501, H21 0.1084
C9: C8 0.1501, C10 0.1526, H22 0.1092, H23 0.1094
C10: C9 0.1526, C11 0.1518, H24 0.1093, H25 0.1090
C11: C6 0.1541, C10 0.1518, O12 0.1416, H26 0.1092
O12: C11 0.1416, H27 0.0961
C13: C5 0.1395, C14 0.1390, H28 0.1082
C14: C2 0.1395, C13 0.1390, H29 0.1083

Angles: N1–C2–C3 121°, N1–C2–C14 121°, C3–C2–C14 118°, C2–C3–C4 120°, C3–C4–C5 122°, C4–C5–C6 120°, C4–C5–C13 117°, C6–C5–C13 122°, C5–C6–C7 112°, C5–C6–C11 112°, C7–C6–C11 110°, C6–C7–C8 124°, C7–C8–C9 124°, C8–C9–C10 112°, C9–C10–C11 110°, C6–C11–C10 111°, C6–C11–O12 112°, C10–C11–O12 112°, C5–C13–C14 121°, C2–C14–C13 121°